**Tautomeric equilibria, calculated (gas phase, 298.15 K, ±2 kJ/mol)**

tautomer A,tautomer B,ΔH (A to B) (kJ/mol),ΔG (A to B) (kJ/mol)
C=CC(N=CC=CO)N(C)C,C=CC(NC=CC=O)N(C)C,-28,-27
C=CC(N=CCC=O)N(C)C,C=CC(NC=CC=O)N(C)C,-42,-37
ONC(O)=Cc1ccccc1,O=C(Cc1ccccc1)NO,-85,-85
O=NC(O)Cc1ccccc1,O=C(Cc1ccccc1)NO,-105,-105
ON=C(O)Cc1ccccc1,O=C(Cc1ccccc1)NO,-11,-11
COC=C(O)C=CCC1CC1,COCC(=O)C=CCC1CC1,-22,-21
COC=C(O)CC=CC1CC1,COCC(=O)C=CCC1CC1,-37,-36
COCC(O)=CC=CC1CC1,COCC(=O)C=CCC1CC1,-20,-21
COCC(=O)CC=CC1CC1,COCC(=O)C=CCC1CC1,-2,1